Electron affinities of radicals (calculated, isolated molecules, 298.15 K, machine-learned potential, ±0.4 kcal/mol):

| radical | anion | electron affinity (kcal/mol) |
| --- | --- | --- |
| BCB([O])O | BCB([O-])O | 76.2 |